Bonds broken and formed (calculated, isolated molecules, 298.15 K, bond dissociation enthalpies in kcal/mol, ±0.5 kcal/mol):

OOC1CCCC(O)C1 + chloromethane (CCl) → COOC1CCCC(O)C1 + hydrogen chloride (Cl); broken O-H in OOC1CCCC(O)C1 85.6, C-Cl in chloromethane (CCl) 83.6; formed O-C in COOC1CCCC(O)C1 66.9, H-Cl in hydrogen chloride (Cl) 103.0; ΔH 169.2 - 169.9 = -0.7 kcal/mol